## Conformers (calculated, gas phase, atoms numbered as in the SMILES, hydrogens last, ±0.004 eV)

### O=S(=O)(Nc1n[nH]c2ccccc12)[C@@H](/C=N/O)Oc1nccnn1

conformer: shape | ΔE (eV)
1: O1-S2-N4-C5 58°; S2-N4-C5-N6 112°; O1-S2-C14-C15 -167°; S2-C14-C15-N16 -108°; C15-N16-O17-H33 -180° | 0.000
2: O1-S2-N4-C5 -174°; S2-N4-C5-N6 -126°; O1-S2-C14-C15 82°; S2-C14-C15-N16 -113°; C15-N16-O17-H33 -179° | 0.004
3: O1-S2-N4-C5 -169°; S2-N4-C5-N6 109°; O1-S2-C14-C15 -66°; S2-C14-C15-N16 126°; C15-N16-O17-H33 179° | 0.022
4: O1-S2-N4-C5 -174°; S2-N4-C5-N6 120°; O1-S2-C14-C15 47°; S2-C14-C15-N16 118°; C15-N16-O17-H33 179° | 0.092
5: O1-S2-N4-C5 51°; S2-N4-C5-N6 125°; O1-S2-C14-C15 178°; S2-C14-C15-N16 114°; C15-N16-O17-H33 180° | 0.096

### O=S(=O)(Nc1n[nH]c2ccccc12)c1ncon1

1: O1-S2-N4-C5 174°; S2-N4-C5-N6 -111°; O1-S2-C14-N15 -49° | 0.000
2: O1-S2-N4-C5 -175°; S2-N4-C5-N6 112°; O1-S2-C14-N15 52° | 0.000
3: O1-S2-N4-C5 -180°; S2-N4-C5-N6 -120°; O1-S2-C14-N15 87° | 0.061
4: O1-S2-N4-C5 -152°; S2-N4-C5-N6 145°; O1-S2-C14-N15 70° | 0.123

### O=S(=O)(Nc1nc(/C(CCO)=N/O)c(Br)nc1Br)c1nnon1

1: O1-S2-N4-C5 173°; S2-N4-C5-N6 24°; N6-C7-C8-C9 -37°; C7-C8-C9-C10 -70°; C8-C9-C10-O11 60°; hydrogen bond O11-H···O3 2.18 Å | 0.000
2: O1-S2-N4-C5 159°; S2-N4-C5-N6 44°; N6-C7-C8-C9 -28°; C7-C8-C9-C10 99°; C8-C9-C10-O11 -53°; hydrogen bond O11-H···N6 1.96 Å | 0.090
3: O1-S2-N4-C5 -169°; S2-N4-C5-N6 4°; N6-C7-C8-C9 47°; C7-C8-C9-C10 81°; C8-C9-C10-O11 -59° | 0.096
4: O1-S2-N4-C5 46°; S2-N4-C5-N6 15°; N6-C7-C8-C9 -41°; C7-C8-C9-C10 -85°; C8-C9-C10-O11 -52° | 0.103
5: O1-S2-N4-C5 171°; S2-N4-C5-N6 -3°; N6-C7-C8-C9 -45°; C7-C8-C9-C10 -81°; C8-C9-C10-O11 59° | 0.117

### O=S(=O)(Nc1nc(/C(CCO)=N\O)c(Br)nc1Br)c1nnon1

1: O1-S2-N4-C5 43°; S2-N4-C5-N6 24°; N6-C7-C8-C9 -85°; C7-C8-C9-C10 55°; C8-C9-C10-O11 -75°; hydrogen bond O11-H···O1 2.09 Å | 0.000
2: O1-S2-N4-C5 53°; S2-N4-C5-N6 5°; N6-C7-C8-C9 103°; C7-C8-C9-C10 -65°; C8-C9-C10-O11 67° | 0.096
3: O1-S2-N4-C5 57°; S2-N4-C5-N6 3°; N6-C7-C8-C9 64°; C7-C8-C9-C10 63°; C8-C9-C10-O11 -64° | 0.097
4: O1-S2-N4-C5 171°; S2-N4-C5-N6 -3°; N6-C7-C8-C9 68°; C7-C8-C9-C10 70°; C8-C9-C10-O11 -64° | 0.106
5: O1-S2-N4-C5 167°; S2-N4-C5-N6 -2°; N6-C7-C8-C9 95°; C7-C8-C9-C10 -72°; C8-C9-C10-O11 175° | 0.160

### O=S(=O)(Nc1nc(Cc2nnon2)ns1)c1cccc(C(F)F)c1

1: O1-S2-N4-C5 39°; S2-N4-C5-N6 155°; N6-C7-C8-C9 43°; C7-C8-C9-N10 58°; O1-S2-C16-C17 159° | 0.000
2: O1-S2-N4-C5 63°; S2-N4-C5-N6 117°; N6-C7-C8-C9 -63°; C7-C8-C9-N10 82°; O1-S2-C16-C17 -15° | 0.004
3: O1-S2-N4-C5 172°; S2-N4-C5-N6 154°; N6-C7-C8-C9 42°; C7-C8-C9-N10 57°; O1-S2-C16-C17 26° | 0.009
4: O1-S2-N4-C5 41°; S2-N4-C5-N6 156°; N6-C7-C8-C9 49°; C7-C8-C9-N10 55°; O1-S2-C16-C17 -16° | 0.012
5: O1-S2-N4-C5 -177°; S2-N4-C5-N6 17°; N6-C7-C8-C9 52°; C7-C8-C9-N10 55°; O1-S2-C16-C17 44° | 0.033

### O=S(=O)(Nc1nc(Nc2conn2)cs1)[C@@H]1CCNCS1

1: O1-S2-N4-C5 178°; S2-N4-C5-N6 -147°; N6-C7-N8-C9 -14°; C7-N8-C9-C10 12°; O1-S2-C16-C17 71°; S2 on C16 equatorial | 0.000
2: O1-S2-N4-C5 3°; S2-N4-C5-N6 -130°; N6-C7-N8-C9 -171°; C7-N8-C9-C10 170°; O1-S2-C16-C17 72°; S2 on C16 axial | 0.036
3: O1-S2-N4-C5 44°; S2-N4-C5-N6 121°; N6-C7-N8-C9 -41°; C7-N8-C9-C10 14°; O1-S2-C16-C17 -46°; S2 on C16 equatorial | 0.109
4: O1-S2-N4-C5 -158°; S2-N4-C5-N6 117°; N6-C7-N8-C9 -24°; C7-N8-C9-C10 15°; O1-S2-C16-C17 57°; S2 on C16 equatorial | 0.148
5: O1-S2-N4-C5 164°; S2-N4-C5-N6 43°; N6-C7-N8-C9 -170°; C7-N8-C9-C10 -9°; O1-S2-C16-C17 43°; S2 on C16 equatorial | 0.160